**Geometry and vibrations (computed, isolated molecules, Å, at the energy minimum)**

CC(C)[C@H]1CC[C@H]2C[C@H](NS(=O)(=O)c3ccccc3)CC[C@@H]2C1, C19H29NO2S

52
CC(C)[C@H]1CC[C@H]2C[C@H](NS(=O)(=O)c3ccccc3)CC[C@@H]2C1 C19H29NO2S
C -0.98 -0.22 5.00
H -2.12 -0.35 3.21
C 0.14 -0.25 1.46
H -0.28 0.50 4.59
H -0.72 1.55 -4.67
H -2.14 -2.44 0.05
H -1.39 -0.67 -1.62
C 2.89 2.93 -5.01
H -2.51 -1.15 1.17
C 0.28 1.96 -4.76
H 1.98 4.69 -5.83
C -0.95 -0.10 -0.80
H 1.80 1.99 -0.61
H -0.57 -3.46 1.66
H -1.71 0.60 -0.44
H 2.16 -0.07 -1.72
C -1.72 -1.84 0.86
H -1.72 0.34 5.58
H -0.33 3.83 -5.61
O 2.20 -1.23 -3.97
H -0.44 -0.87 5.69
S 1.10 -0.40 -3.62
C 1.81 3.71 -5.41
C -2.79 -1.86 4.55
H 0.21 -1.74 -0.06
H -0.14 1.44 -2.06
C 2.67 1.66 -4.48
H 0.25 2.21 0.18
H -2.38 -2.61 5.23
C -1.67 -1.04 3.92
H 2.10 -0.20 0.58
H -3.39 -2.39 3.81
H -0.58 0.49 1.84
H -2.16 -3.32 2.37
C 0.53 -1.18 2.60
N 1.20 -0.17 -2.02
C 0.23 0.71 -1.34
H 3.90 3.30 -5.12
C -1.31 -2.74 2.02
H 3.50 1.03 -4.19
C 1.34 0.52 0.92
H 1.25 -1.91 2.21
C -0.67 -1.95 3.17
C 0.51 3.23 -5.29
C 1.37 1.19 -4.35
H -3.46 -1.22 5.12
H -0.29 -2.66 3.91
C -0.54 -1.03 0.33
H 1.81 1.10 1.72
O -0.25 -0.76 -3.91
H 1.05 -0.63 3.38
C 0.94 1.46 -0.21

Frequencies (harmonic, cm-1): 11, 24, 27, 35, 51, 61, 81, 133, 160, 186, 191, 209, 220, 231, 259, 304, 304, 313, 318, 344, 358, 377, 393, 404, 408, 414, 419, 459, 473, 476, 490, 496, 511, 531, 575, 618, 623, 654, 697, 705, 734, 766, 769, 799, 832, 865, 866, 878, 892, 901, 918, 929, 940, 949, 964, 974, 978, 996, 998, 1013, 1016, 1019, 1037, 1045, 1050, 1078, 1089, 1097, 1100, 1107, 1113, 1120, 1146, 1159, 1172, 1176, 1186, 1196, 1196, 1204, 1206, 1212, 1248, 1269, 1290, 1299, 1311, 1317, 1324, 1331, 1338, 1344, 1345, 1362, 1366, 1379, 1380, 1385, 1389, 1395, 1397, 1403, 1407, 1412, 1415, 1422, 1448, 1480, 1482, 1486, 1492, 1493, 1497, 1498, 1503, 1510, 1512, 1516, 1529, 1631, 1637, 2976, 2994, 2996, 3010, 3012, 3016, 3018, 3023, 3025, 3026, 3028, 3035, 3037, 3062, 3066, 3073, 3076, 3088, 3093, 3095, 3102, 3115, 3122, 3186, 3194, 3202, 3209, 3215, 3571
Zero-point energy: 12.469 eV
Entropy at 298.15 K (vibrations below 60 cm^-1 counted as 60): 636.5 J/(mol K)
Rotational constants (GHz): 0.628, 0.102, 0.098

CC(C)[C@H]1CC[C@@H]2CC[C@@H]2[C@H]1N(N)C(C)C, C14H28N2

44
CC(C)[C@H]1CC[C@@H]2CC[C@@H]2[C@H]1N(N)C(C)C C14H28N2
H 1.17 1.49 -1.94
N 1.54 -0.37 1.37
H 0.66 -2.42 0.27
C -0.09 -0.87 -1.04
C 1.01 1.96 1.32
C 0.21 3.05 0.62
H 2.55 -0.28 1.40
H -1.14 -1.80 2.36
C -1.50 -2.44 0.33
C -1.34 -0.00 1.02
C -3.13 -1.00 1.65
H 1.97 0.76 -3.32
C -0.26 0.28 -0.02
C -2.84 0.17 0.68
C -1.66 -1.45 1.47
N 1.03 0.69 0.57
C 2.44 2.43 1.53
H 0.21 0.77 -3.24
H 1.20 -0.29 2.32
H 0.34 -1.86 -3.58
H -3.29 1.14 0.89
C 1.12 0.66 -2.64
H 3.05 1.69 2.05
C 1.26 -1.79 -2.98
H -0.11 -3.02 -1.19
H -3.91 -1.71 1.37
C -0.18 -2.27 -0.41
H -1.60 -3.46 0.71
H 2.03 -0.72 -1.30
H 0.36 3.99 1.15
H -1.14 0.60 1.92
H 0.56 3.19 -0.40
H 2.08 -1.57 -3.67
H 2.90 2.65 0.57
H -0.86 2.84 0.60
H -0.59 1.14 -0.60
H -3.04 -0.10 -0.36
H 1.45 -2.77 -2.54
H -0.97 -0.79 -1.70
H 0.56 1.78 2.31
H -3.32 -0.63 2.65
C 1.14 -0.69 -1.94
H 2.45 3.34 2.13
H -2.31 -2.31 -0.39

Frequencies (harmonic, cm-1): 58, 72, 74, 90, 106, 137, 166, 213, 218, 221, 234, 248, 253, 286, 302, 317, 323, 352, 361, 375, 397, 424, 440, 454, 491, 502, 557, 606, 646, 704, 770, 804, 805, 848, 883, 885, 907, 924, 929, 936, 950, 959, 962, 970, 974, 983, 988, 1031, 1044, 1072, 1085, 1103, 1114, 1132, 1152, 1162, 1167, 1182, 1198, 1207, 1210, 1230, 1234, 1251, 1256, 1260, 1278, 1287, 1305, 1310, 1335, 1340, 1352, 1356, 1368, 1374, 1379, 1383, 1396, 1398, 1401, 1407, 1415, 1418, 1422, 1483, 1489, 1490, 1493, 1498, 1502, 1505, 1508, 1509, 1510, 1524, 1526, 1666, 2907, 2954, 3010, 3020, 3023, 3035, 3038, 3042, 3049, 3050, 3055, 3059, 3062, 3073, 3078, 3087, 3096, 3105, 3110, 3113, 3119, 3120, 3123, 3124, 3127, 3131, 3375, 3558
Zero-point energy: 11.125 eV
Entropy at 298.15 K (vibrations below 60 cm^-1 counted as 60): 543.8 J/(mol K)
Rotational constants (GHz): 0.569, 0.500, 0.340